# Computed electron affinities of radicals (gas phase, 298.15 K, from a machine-learned potential, ±0.6 kcal/mol)

radical                        anion                           electron affinity (kcal/mol)
[CH2]C(=O)COc1cccc(NC(C)=O)c1  [CH2-]C(=O)COc1cccc(NC(C)=O)c1  51.0
CC(=O)[CH]Oc1cccc(NC(C)=O)c1   CC(=O)[CH-]Oc1cccc(NC(C)=O)c1   43.4
CC(=O)COc1cccc([N]C(C)=O)c1    CC(=O)COc1cccc([N-]C(C)=O)c1    65.7
[CH2]C(=O)Nc1cccc(OCC(C)=O)c1  [CH2-]C(=O)Nc1cccc(OCC(C)=O)c1  47.5